## Vibrations, calculated (isolated molecules, harmonic)

### CC(C)(C)CC(=O)OCN, C7H15NO2

Frequencies (harmonic, cm-1): 29, 54, 83, 112, 192, 207, 234, 270, 283, 297, 312, 374, 383, 392, 413, 441, 469, 631, 736, 804, 816, 911, 932, 936, 953, 954, 963, 966, 984, 1059, 1070, 1154, 1196, 1236, 1261, 1274, 1286, 1322, 1362, 1388, 1404, 1408, 1424, 1434, 1480, 1486, 1490, 1493, 1512, 1515, 1518, 1522, 1680, 1778, 3024, 3027, 3033, 3059, 3093, 3101, 3102, 3104, 3105, 3109, 3118, 3128, 3152, 3536, 3626
Zero-point energy: 139.0 kcal/mol
Entropy at 298.15 K (vibrations below 60 cm^-1 counted as 60): 447.7 J/(mol K)
Rotational constants (GHz): 2.512, 0.698, 0.637

### CC(C)(C)CC(=O)OC[N+](=O)[O-], C7H13NO4

Frequencies (harmonic, cm-1): 36, 45, 69, 86, 107, 174, 229, 260, 279, 289, 311, 326, 341, 375, 394, 420, 445, 522, 570, 636, 720, 754, 802, 853, 918, 930, 941, 956, 960, 970, 1056, 1069, 1110, 1134, 1169, 1239, 1258, 1278, 1307, 1328, 1351, 1387, 1405, 1412, 1415, 1437, 1472, 1480, 1487, 1492, 1495, 1515, 1516, 1525, 1639, 1821, 3026, 3031, 3035, 3062, 3101, 3104, 3107, 3111, 3120, 3122, 3123, 3136, 3202
Zero-point energy: 129.8 kcal/mol
Entropy at 298.15 K (vibrations below 60 cm^-1 counted as 60): 471.6 J/(mol K)
Rotational constants (GHz): 1.868, 0.543, 0.510

### CC(C)(C)COC(=O)CBr, C7H13BrO2

Frequencies (harmonic, cm-1): 27, 50, 70, 76, 156, 216, 246, 268, 274, 282, 308, 352, 380, 405, 444, 510, 585, 684, 762, 785, 859, 919, 935, 953, 958, 964, 970, 1041, 1062, 1092, 1138, 1237, 1258, 1263, 1301, 1318, 1349, 1402, 1407, 1409, 1436, 1471, 1485, 1490, 1495, 1497, 1514, 1517, 1528, 1798, 3026, 3029, 3034, 3069, 3101, 3104, 3108, 3112, 3116, 3120, 3126, 3133, 3210
Zero-point energy: 121.8 kcal/mol
Entropy at 298.15 K (vibrations below 60 cm^-1 counted as 60): 459.9 J/(mol K)
Rotational constants (GHz): 1.627, 0.490, 0.433

### CC(C)(C)COC(=O)CC(F)F, C8H14F2O2

Frequencies (harmonic, cm-1): 17, 38, 56, 73, 102, 167, 188, 227, 245, 264, 267, 279, 336, 361, 373, 411, 429, 479, 539, 566, 615, 729, 789, 910, 939, 942, 957, 958, 965, 966, 1026, 1064, 1084, 1088, 1113, 1153, 1225, 1242, 1261, 1267, 1311, 1328, 1356, 1401, 1404, 1404, 1414, 1436, 1452, 1465, 1486, 1493, 1495, 1502, 1514, 1517, 1529, 1792, 3028, 3031, 3035, 3052, 3079, 3102, 3103, 3106, 3109, 3112, 3121, 3124, 3133, 3150
Zero-point energy: 136.2 kcal/mol
Entropy at 298.15 K (vibrations below 60 cm^-1 counted as 60): 487.6 J/(mol K)
Rotational constants (GHz): 2.179, 0.352, 0.347

### CC(C)(C)COC(=O)CF, C7H13FO2

Frequencies (harmonic, cm-1): 33, 54, 74, 96, 180, 213, 226, 251, 268, 271, 336, 342, 410, 412, 477, 526, 594, 663, 772, 929, 939, 955, 958, 959, 967, 1044, 1046, 1067, 1084, 1118, 1242, 1261, 1280, 1308, 1327, 1341, 1398, 1404, 1405, 1419, 1441, 1487, 1491, 1493, 1496, 1502, 1514, 1518, 1530, 1796, 3028, 3030, 3034, 3052, 3077, 3101, 3102, 3105, 3109, 3112, 3122, 3125, 3133
Zero-point energy: 123.0 kcal/mol
Entropy at 298.15 K (vibrations below 60 cm^-1 counted as 60): 446.7 J/(mol K)
Rotational constants (GHz): 2.258, 0.716, 0.621

### CC(C)(C)COC(=O)Cc1ccc([N+](=O)[O-])cc1, C13H17NO4

Frequencies (harmonic, cm-1): 20, 25, 28, 58, 65, 77, 80, 139, 198, 217, 246, 257, 272, 282, 290, 311, 342, 362, 372, 389, 408, 418, 449, 495, 528, 529, 609, 640, 669, 695, 742, 761, 782, 838, 851, 860, 873, 898, 934, 947, 956, 958, 964, 976, 986, 997, 1036, 1042, 1063, 1091, 1119, 1134, 1154, 1198, 1224, 1253, 1259, 1286, 1308, 1322, 1335, 1344, 1349, 1386, 1401, 1404, 1408, 1435, 1449, 1484, 1485, 1490, 1493, 1496, 1513, 1516, 1526, 1534, 1586, 1648, 1656, 1797, 3026, 3028, 3032, 3068, 3085, 3101, 3104, 3105, 3110, 3115, 3116, 3132, 3150, 3192, 3193, 3234, 3236
Zero-point energy: 180.2 kcal/mol
Entropy at 298.15 K (vibrations below 60 cm^-1 counted as 60): 569.3 J/(mol K)
Rotational constants (GHz): 0.655, 0.245, 0.209